**Conformers (computed, isolated molecules, atoms numbered as in the SMILES, hydrogens last, machine-learned potential, ±0.004 eV)**

C=Cc1c(OC)cccc1C(C)=O:

conformer	shape	ΔE (eV)
1	C1-C2-C3-C4 -140°; C3-C4-O5-C6 180°; C9-C10-C11-C12 -116°	0.000
2	C1-C2-C3-C4 141°; C3-C4-O5-C6 -89°; C9-C10-C11-C12 116°	0.101

C=Cc1cccc(Br)c1S(C)(=O)=O:

conformer	shape	ΔE (eV)
1	C1-C2-C3-C4 47°; C7-C9-S10-C11 -71°	0.000
2	C1-C2-C3-C4 42°; C7-C9-S10-C11 73°	0.008
3	C1-C2-C3-C4 -44°; C7-C9-S10-C11 105°	0.038

C=Cc1cccc(Cl)c1OC:

conformer	shape	ΔE (eV)
1	C1-C2-C3-C4 -23°; C7-C9-O10-C11 89°	0.000
2	C1-C2-C3-C4 -166°; C7-C9-O10-C11 -88°	0.037

C=Cc1cccc(N)c1N:

conformer	shape	ΔE (eV)
1	C1-C2-C3-C4 148°; C6-C7-N8-H17 -11°; C7-C9-N10-H19 161°	0.000
2	C1-C2-C3-C4 36°; C6-C7-N8-H17 132°; C7-C9-N10-H19 -158°	0.009
3	C1-C2-C3-C4 -36°; C6-C7-N8-H17 138°; C7-C9-N10-H19 -47°	0.026
4	C1-C2-C3-C4 34°; C6-C7-N8-H17 -122°; C7-C9-N10-H19 -2°	0.108

C=Cc1cccc(OC)c1C=O:

conformer	shape	ΔE (eV)
1	C1-C2-C3-C4 -36°; C6-C7-O8-C9 -1°; C7-C10-C11-O12 167°	0.000
2	C1-C2-C3-C4 -35°; C6-C7-O8-C9 67°; C7-C10-C11-O12 171°	0.119

C=Cc1cccc(OC)c1CN:

conformer	shape	ΔE (eV)
1	C1-C2-C3-C4 -33°; C6-C7-O8-C9 3°; C7-C10-C11-N12 -75°; C10-C11-N12-H24 -55°	0.000
2	C1-C2-C3-C4 142°; C6-C7-O8-C9 2°; C7-C10-C11-N12 -84°; C10-C11-N12-H24 62°	0.032
3	C1-C2-C3-C4 -34°; C6-C7-O8-C9 -2°; C7-C10-C11-N12 75°; C10-C11-N12-H24 177°	0.069